Geometry and vibrations, calculated (isolated molecules, Å, at the energy minimum):

**CO[C@@](N)(O)Cc1ccc(C(F)(F)F)cc1, C10H12F3NO2**

28
CO[C@@](N)(O)Cc1ccc(C(F)(F)F)cc1
H 0.825 -2.480 3.301
H -0.441 -2.457 4.544
H 2.218 0.297 -2.626
F 0.201 1.045 -5.107
H -1.624 -1.132 1.042
H -1.809 1.746 -2.633
C 0.233 1.098 -2.756
C -1.274 0.452 -1.003
F 1.775 2.172 -4.171
O -0.485 -0.872 3.309
C 0.985 -0.361 -0.998
H -1.205 1.185 2.657
C -0.549 -1.036 0.888
O 1.418 -0.462 2.038
H -2.257 0.494 -0.552
H 1.777 0.208 2.629
H -0.277 1.530 1.337
N -0.291 1.076 2.241
C -1.028 1.155 -2.176
F -0.245 2.924 -4.162
C -0.275 -0.311 -0.398
C 0.028 -0.321 2.122
C -0.220 -2.250 3.502
H -0.120 -2.037 0.846
C 1.239 0.337 -2.170
H 1.769 -0.939 -0.533
H -0.860 -2.874 2.875
C 0.493 1.814 -4.046

Harmonic vibrations (cm^-1): 10, 36, 44, 71, 107, 125, 174, 193, 228, 241, 248, 298, 328, 363, 390, 407, 412, 424, 446, 506, 514, 575, 584, 602, 609, 646, 664, 745, 776, 808, 844, 851, 858, 873, 928, 966, 977, 994, 1039, 1089, 1093, 1115, 1132, 1160, 1176, 1187, 1205, 1208, 1224, 1232, 1262, 1311, 1339, 1352, 1358, 1362, 1404, 1450, 1477, 1486, 1513, 1523, 1560, 1628, 1643, 1668, 3029, 3060, 3103, 3116, 3151, 3178, 3200, 3209, 3214, 3521, 3618, 3797
Zero-point energy: 5.905 eV
Entropy at 298.15 K (vibrations below 60 cm^-1 counted as 60): 518.2 J/(mol K)
Rotational constants (GHz): 1.578, 0.208, 0.204

**N#C/C(Cc1ccco1)=N/O, C7H6N2O2**

17
N#C/C(Cc1ccco1)=N/O
N 2.216 1.342 -1.341
C 0.326 -0.405 -1.671
C 1.388 0.551 -1.512
H -0.095 2.042 3.300
H 1.675 -0.032 3.117
C -0.019 1.298 2.527
H -1.640 1.807 1.042
O -0.718 -1.938 -2.842
C -0.827 1.174 1.351
O 0.682 -0.468 1.356
N 0.358 -1.067 -2.770
C -0.360 0.092 0.681
C 0.875 0.284 2.475
H -1.658 -0.124 -0.969
H -0.569 -2.383 -3.681
H -0.908 -1.620 -0.462
C -0.726 -0.554 -0.600

Harmonic vibrations (cm^-1): 18, 57, 74, 169, 194, 218, 302, 350, 400, 491, 544, 550, 572, 608, 644, 747, 759, 810, 826, 881, 898, 911, 966, 1018, 1032, 1104, 1177, 1200, 1247, 1259, 1291, 1330, 1407, 1428, 1456, 1552, 1652, 1660, 2285, 3062, 3107, 3260, 3272, 3296, 3834
Zero-point energy: 3.342 eV
Entropy at 298.15 K (vibrations below 60 cm^-1 counted as 60): 415.1 J/(mol K)
Rotational constants (GHz): 2.185, 0.735, 0.627

**N#C/C(Cc1ccco1)=N\O, C7H6N2O2**

17
N#C/C(Cc1ccco1)=N\O
N 1.490 -1.466 -2.263
H -2.661 -0.979 -3.341
H -0.712 -1.260 3.170
C -0.493 0.078 -1.608
H -1.154 1.707 -0.454
C -0.235 1.133 -0.570
C 1.164 -0.193 2.597
N -1.664 -0.010 -2.120
H 2.265 1.104 1.113
C 0.585 -0.798 -1.987
C 1.369 0.590 1.414
H 0.549 1.802 -0.924
C 0.202 0.553 0.727
O -0.716 -0.202 1.393
H 1.869 -0.391 3.383
C -0.110 -0.644 2.528
O -1.745 -1.024 -3.056

Harmonic vibrations (cm^-1): 27, 45, 68, 149, 237, 254, 276, 337, 354, 442, 461, 609, 617, 640, 696, 750, 756, 779, 829, 881, 898, 917, 959, 1029, 1034, 1104, 1167, 1190, 1248, 1263, 1303, 1337, 1410, 1426, 1463, 1549, 1646, 1672, 2277, 3065, 3122, 3260, 3271, 3295, 3831
Zero-point energy: 3.344 eV
Entropy at 298.15 K (vibrations below 60 cm^-1 counted as 60): 416.2 J/(mol K)
Rotational constants (GHz): 2.227, 0.692, 0.623

**CC(=O)C[C@@H](Cl)CCc1ccc(Cl)cc1, C12H14Cl2O**

29
CC(=O)C[C@@H](Cl)CCc1ccc(Cl)cc1
H -1.600 3.774 1.843
C -0.101 0.715 1.855
Cl -2.790 -1.035 -0.194
O 1.339 -0.412 -1.938
C -1.109 1.676 1.905
C 0.503 3.427 1.640
H -1.484 -1.248 -2.617
H 2.549 2.818 1.455
H 1.945 -1.640 -4.061
H 0.239 -2.053 -4.386
C 0.622 -1.255 -2.430
H 1.202 -3.087 -3.345
H -0.479 -2.527 0.706
Cl 0.883 5.112 1.511
H -0.840 0.184 -0.631
H 2.015 0.413 1.641
C -1.028 -0.884 -0.546
H -1.457 -0.880 2.263
C -0.224 -1.470 0.599
C 1.217 1.143 1.690
C 1.527 2.491 1.582
H 0.827 -1.405 0.310
H -2.137 1.362 2.022
C -0.752 -1.567 -1.870
C 1.033 -2.050 -3.640
C -0.426 -0.753 1.935
H 0.211 -1.230 2.681
C -0.817 3.033 1.800
H -0.869 -2.650 -1.777

Harmonic vibrations (cm^-1): 19, 25, 34, 45, 92, 101, 108, 138, 180, 239, 266, 278, 295, 365, 369, 389, 412, 419, 474, 492, 552, 582, 642, 645, 705, 735, 794, 805, 829, 840, 852, 881, 954, 963, 976, 981, 1005, 1036, 1048, 1102, 1119, 1120, 1142, 1180, 1186, 1198, 1206, 1234, 1252, 1299, 1311, 1334, 1346, 1372, 1381, 1400, 1416, 1440, 1458, 1474, 1476, 1486, 1496, 1532, 1622, 1648, 1773, 3036, 3039, 3045, 3051, 3080, 3086, 3105, 3115, 3120, 3166, 3176, 3182, 3212, 3213
Zero-point energy: 6.335 eV
Entropy at 298.15 K (vibrations below 60 cm^-1 counted as 60): 531.2 J/(mol K)
Rotational constants (GHz): 0.682, 0.244, 0.209

**C[C@@]1(S(C)(=O)=O)[C@@H](Cc2ccnnc2)C[C@H]1F, C11H15FN2O2S**

32
C[C@@]1(S(C)(=O)=O)[C@@H](Cc2ccnnc2)C[C@H]1F
H 3.507 2.873 -1.842
C -0.016 -0.229 -0.126
H -1.407 0.450 1.376
F -0.847 1.366 -2.943
H -0.093 2.615 0.669
H -1.082 -1.501 -1.682
C -0.161 0.505 -2.117
C -0.508 -3.813 2.451
O 2.767 0.254 -1.342
C -0.410 2.331 -0.332
H -1.476 2.111 -0.317
C -2.262 -2.053 1.596
C 0.369 1.120 -0.807
H 2.002 2.588 -2.759
H 0.831 -0.913 -0.197
H 0.153 -4.589 2.811
H 1.998 3.675 -1.328
C -0.944 -1.603 1.709
O 2.456 1.744 0.619
C 2.425 2.784 -1.776
H -1.976 -0.075 -1.098
H -3.046 -1.385 1.260
C -0.546 -0.216 1.298
C -0.033 -2.537 2.161
N -2.667 -3.287 1.882
C -0.988 -0.488 -1.303
H 1.013 -2.294 2.289
H 0.629 0.027 -2.693
H -0.269 3.174 -1.005
H 0.231 0.163 1.965
S 2.130 1.389 -0.733
N -1.780 -4.182 2.313

Harmonic vibrations (cm^-1): 24, 32, 38, 63, 97, 109, 167, 189, 199, 216, 218, 255, 275, 281, 322, 339, 377, 378, 402, 444, 472, 498, 518, 554, 560, 630, 678, 714, 767, 783, 828, 854, 870, 890, 897, 936, 950, 961, 970, 980, 997, 1014, 1060, 1074, 1076, 1113, 1132, 1136, 1160, 1167, 1175, 1198, 1232, 1240, 1253, 1260, 1284, 1312, 1325, 1339, 1352, 1362, 1383, 1402, 1414, 1422, 1458, 1465, 1486, 1493, 1497, 1503, 1512, 1598, 1634, 3046, 3055, 3061, 3070, 3076, 3101, 3109, 3131, 3144, 3150, 3164, 3169, 3180, 3182, 3200
Zero-point energy: 6.949 eV
Entropy at 298.15 K (vibrations below 60 cm^-1 counted as 60): 541.8 J/(mol K)
Rotational constants (GHz): 0.854, 0.236, 0.209

**CN(C)[C@@]1(C#CC=O)C[C@@H](CN)[C@H](Cl)C1, C11H17ClN2O**

32
CN(C)[C@@]1(C#CC=O)C[C@@H](CN)[C@H](Cl)C1
C 2.663 0.230 0.648
H -1.804 0.518 0.175
C 0.178 2.792 -0.410
C -0.661 -1.934 -0.401
C 1.556 0.261 0.157
H 0.837 -1.248 -1.842
C -2.047 -1.773 1.734
H -1.621 -2.277 -0.773
N 0.063 1.599 -1.237
C -0.837 -1.265 0.966
C 0.219 0.367 -0.464
O 4.793 0.998 1.250
C -0.855 0.224 0.630
H 2.056 1.719 -1.996
H -0.666 0.846 1.503
H -3.590 -0.572 1.109
C 3.967 0.113 1.258
H -2.044 -1.329 2.735
H -0.787 -0.588 -2.087
H 0.805 2.581 -2.911
H 0.055 -1.469 1.561
H 4.169 -0.852 1.743
C -0.051 -0.881 -1.337
Cl 0.348 -3.412 -0.267
H 0.009 3.664 -1.038
N -3.285 -1.528 0.995
H -1.940 -2.851 1.862
H 1.167 2.889 0.058
H -4.029 -2.111 1.351
C 1.013 1.679 -2.340
H -0.580 2.786 0.369
H 0.896 0.825 -3.003

Harmonic vibrations (cm^-1): 14, 27, 44, 70, 90, 96, 138, 159, 172, 203, 210, 242, 247, 248, 250, 298, 315, 349, 396, 412, 441, 468, 515, 537, 577, 641, 668, 714, 741, 841, 869, 897, 926, 950, 953, 989, 997, 1030, 1059, 1066, 1090, 1095, 1108, 1122, 1139, 1165, 1192, 1195, 1214, 1242, 1267, 1288, 1298, 1305, 1324, 1330, 1343, 1374, 1403, 1416, 1422, 1443, 1471, 1481, 1496, 1498, 1508, 1510, 1510, 1524, 1665, 1722, 2260, 2974, 2978, 2987, 3000, 3045, 3058, 3064, 3077, 3093, 3094, 3115, 3129, 3136, 3139, 3142, 3520, 3604
Zero-point energy: 7.342 eV
Entropy at 298.15 K (vibrations below 60 cm^-1 counted as 60): 549.2 J/(mol K)
Rotational constants (GHz): 0.613, 0.359, 0.293